**Tautomers, computed (gas phase, 298.15 K, machine-learned potential, ±1.4 kJ/mol)**

tautomer A	tautomer B	ΔH (A to B) (kJ/mol)	ΔG (A to B) (kJ/mol)
C=C(O)NCOC	COCNC(C)=O	-102	-104
COCN=C(C)O	COCNC(C)=O	-49	-53